Geometry (calculated, isolated molecules, Å, at the energy minimum):

13
C4H6O2S
H 0.4532 1.4645 1.9311
O 0.2689 0.5519 -2.2965
H -1.5605 -0.9640 -1.0212
H 2.2241 1.1815 0.0621
H -0.4721 -1.8626 0.0688
C -0.7412 -0.8814 -0.3134
C 1.2501 0.7222 0.1115
C 0.3201 0.8498 1.0522
S 0.6907 -0.2863 -1.2118
C -0.9792 0.1215 0.8162
H -1.3116 -0.3848 1.7207
O 1.6093 -1.3554 -1.4673
H -1.7519 0.8431 0.5475

Structure: O=S1(=O)C=CCC1

18
C6H8O3S
H -2.1764 1.4228 0.0782
H 0.6181 2.7566 0.3274
H -0.2648 -2.7769 -0.6897
O -0.9177 2.1055 1.6473
O 0.5527 0.2074 -2.2416
C -0.3704 0.2112 0.1974
H -0.9946 3.6383 0.1743
H 2.2038 -1.3970 0.3978
H 1.2128 -2.3204 -1.5782
C -1.1436 1.4492 0.4048
O -1.6519 -0.8451 -1.8473
H 1.0910 -2.4677 1.2297
C 1.1480 -1.6395 0.5257
S -0.3258 -0.5458 -1.3927
C 0.5058 -2.0199 -0.8105
H 0.5523 -0.0885 2.0706
C 0.4170 -0.4327 1.0549
C -0.4562 2.7426 0.4519

Structure: O=S1(=O)CCC=C1[C@@H]1CO1

16
C5H7FO2S
F 1.9939 -0.1251 -2.3762
S -1.2461 -0.5562 -0.0766
C 0.6820 -0.4704 -2.1206
H 0.5670 -1.5407 -2.2938
O -2.2810 0.0032 -0.8961
H -1.5641 1.3214 1.2798
H 0.0408 0.0726 -2.8142
C 0.4707 0.5937 1.5878
H 0.6798 1.5812 1.9955
C -1.0367 0.3832 1.4314
H -1.4973 -0.1835 2.2353
H 0.8994 -0.1369 2.2747
C 1.0968 0.4292 0.2264
O -1.2671 -1.9604 0.2169
H 2.1217 0.7179 0.0425
C 0.3401 -0.1292 -0.7127

Structure: O=S1(=O)CCC=C1CF

14
C4H6O2S2
H 1.5845 -1.2584 -0.9295
H -1.0018 2.0229 2.2338
H 0.8814 -1.5333 1.6893
S -0.3148 1.1665 -0.3938
H -1.3897 -0.7064 -1.2913
C 0.1024 0.3631 1.1286
S 0.0372 1.2645 2.6143
O 0.7883 1.9647 -0.8379
O -1.6150 1.7605 -0.2825
C 0.5372 -0.8777 0.9017
C 0.5653 -1.3112 -0.5437
H 0.2286 -2.3410 -0.6474
H -0.0456 -0.1505 -2.3298
C -0.3579 -0.3639 -1.3118

Structure: O=S1(=O)CCC=C1S